Bond dissociation enthalpies (calculated, gas phase, 298.15 K, machine-learned potential, ±2 kJ/mol):

**Nc1cccc(C(=O)OCC=O)c1**

bond: radicals formed; bond dissociation enthalpy (kJ/mol)
C-O: Nc1cccc(C([O])=O)c1 + [CH2]C=O; 333
C-C: [CH2]OC(=O)c1cccc(N)c1 + [CH]=O; 337
C-H: Nc1cccc(C(=O)O[CH]C=O)c1 + [H]; 368
C-H: Nc1cccc(C(=O)OC[C]=O)c1 + [H]; 375
N-H: [NH]c1cccc(C(=O)OCC=O)c1 + [H]; 386
C-O: Nc1cccc([C]=O)c1 + [O]CC=O; 419
C-N: [NH2] + O=CCOC(=O)c1c[c]ccc1; 439
C-C: Nc1c[c]ccc1 + O=[C]OCC=O; 458
C-H: Nc1c[c]cc(C(=O)OCC=O)c1 + [H]; 472
C-H: Nc1[c]ccc(C(=O)OCC=O)c1 + [H]; 474
C-H: Nc1cc[c]c(C(=O)OCC=O)c1 + [H]; 480
C-H: Nc1[c]c(C(=O)OCC=O)ccc1 + [H]; 480

**CC(=O)C1=CC1C**

C-C: [CH3] + CC1C=C1[C]=O; 330
C-C: CC(=O)C1=C[CH]1 + [CH3]; 344
C-H: C[C]1C=C1C(C)=O + [H]; 362
C-C: C[C]=O + CC1[C]=C1; 385
C-H: [CH2]C(=O)C1=CC1C + [H]; 401
C-H: [CH2]C1C=C1C(C)=O + [H]; 408
C-H: CC(=O)C1=[C]C1C + [H]; 446